Electron affinities of radicals, computed (isolated molecules, 298.15 K, ±0.02 eV)

{"radical": "CC(=O)[CH]N1C=CCC1", "anion": "CC(=O)[CH-]N1C=CCC1", "electron_affinity_ev": 1.417}
{"radical": "[CH2]C(=O)CN1C=CCC1", "anion": "[CH2-]C(=O)CN1C=CCC1", "electron_affinity_ev": 1.975}
{"radical": "CC(C[S])CC1CC1", "anion": "CC(C[S-])CC1CC1", "electron_affinity_ev": 2.110}
{"radical": "[NH]c1cnccc1Cl", "anion": "[NH-]c1cnccc1Cl", "electron_affinity_ev": 2.195}